# Geometry and vibrations, calculated (gas phase, Å, at the energy minimum)

## NCCOC(=O)[C@H](N)[N+](=O)[O-], C4H9N3O4

Frequencies (harmonic, cm-1): 25, 38, 58, 81, 128, 163, 236, 250, 294, 301, 322, 364, 384, 488, 499, 559, 687, 753, 811, 829, 851, 872, 889, 908, 966, 1004, 1080, 1143, 1148, 1221, 1255, 1285, 1289, 1335, 1392, 1396, 1398, 1415, 1467, 1490, 1507, 1625, 1663, 1669, 1809, 3058, 3062, 3105, 3122, 3134, 3508, 3529, 3595, 3626
Zero-point energy: 413 kJ/mol
Entropy at 298.15 K (vibrations below 60 cm^-1 counted as 60): 453.8 J/(mol K)
Rotational constants (GHz): 2.255, 0.550, 0.522

20
NCCOC(=O)[C@H](N)[N+](=O)[O-] C4H9N3O4
H 0.619 2.137 -0.645
H -0.892 -1.438 1.301
O -1.401 0.501 -1.271
H 3.367 -0.324 -1.233
N -2.541 -0.169 1.444
H -2.792 -2.588 0.326
H 2.496 1.524 0.863
N -2.202 -1.980 -0.222
O -2.072 0.836 1.950
N 3.274 -0.030 -0.270
H 3.074 1.989 -0.725
H 1.096 0.853 -1.769
C 2.530 1.216 -0.182
O 0.391 0.210 0.064
H -2.748 -1.546 -0.954
C -0.859 -0.002 -0.323
C 1.120 1.173 -0.728
O -3.672 -0.589 1.590
H 2.779 -0.765 0.217
C -1.570 -1.008 0.569

## CN(C)[C@]1(CCO)CCc2ccc3nonc3c2C1, C14H19N3O2

Frequencies (harmonic, cm-1): 43, 64, 76, 102, 133, 154, 178, 207, 234, 240, 245, 268, 277, 312, 337, 352, 387, 412, 441, 448, 459, 487, 503, 525, 551, 584, 609, 613, 627, 701, 710, 713, 771, 800, 819, 826, 866, 888, 914, 917, 937, 954, 979, 987, 993, 1023, 1039, 1065, 1070, 1082, 1116, 1118, 1124, 1142, 1168, 1189, 1194, 1200, 1208, 1225, 1262, 1265, 1290, 1292, 1321, 1327, 1363, 1385, 1396, 1399, 1400, 1414, 1443, 1445, 1469, 1476, 1480, 1492, 1496, 1502, 1507, 1510, 1514, 1522, 1526, 1535, 1582, 1593, 1675, 2970, 2988, 2990, 3024, 3027, 3044, 3051, 3068, 3072, 3078, 3092, 3095, 3096, 3098, 3147, 3157, 3176, 3226, 3586
Zero-point energy: 846 kJ/mol
Entropy at 298.15 K (vibrations below 60 cm^-1 counted as 60): 532.1 J/(mol K)
Rotational constants (GHz): 0.743, 0.237, 0.209

38
CN(C)[C@]1(CCO)CCc2ccc3nonc3c2C1 C14H19N3O2
H -1.610 -0.005 -1.841
H -0.917 4.017 0.485
H 0.128 2.773 -1.806
C -1.599 -0.266 -0.782
H 0.786 0.477 -1.672
C -3.031 -0.264 -0.266
H -0.067 -1.303 2.764
C -0.630 0.668 -0.033
H 3.121 -4.277 0.940
H 1.435 1.290 -0.268
C 1.410 -0.830 -0.126
C 3.174 -2.573 -0.433
H -3.055 -0.585 0.783
H -1.461 3.530 -1.637
H -3.615 -0.989 -0.832
C -0.259 -1.145 1.701
O -3.667 0.989 -0.415
C 2.558 -1.346 -0.806
C 0.945 -1.585 0.914
H 0.162 0.925 1.949
H -2.985 1.647 -0.204
C 1.576 -2.833 1.285
H -0.825 2.812 1.758
H -1.207 -1.284 -0.732
N -1.100 2.072 -0.199
C -0.923 2.587 -1.555
C 2.663 -3.344 0.651
C -0.528 3.032 0.737
C -0.602 0.318 1.460
H -1.343 1.905 -2.288
N 3.212 -0.836 -1.827
O 4.214 -1.730 -2.081
N 4.196 -2.798 -1.229
H -1.105 -1.791 1.450
H 1.145 -3.374 2.118
C 0.791 0.462 -0.580
H 0.568 3.087 0.689
H -1.558 0.567 1.924

## COC(=O)[C@H]1CN(S)CCO1, C6H11NO3S

Frequencies (harmonic, cm-1): 48, 65, 132, 155, 166, 197, 270, 291, 302, 343, 355, 386, 422, 466, 517, 611, 655, 716, 821, 859, 884, 949, 970, 1004, 1019, 1032, 1064, 1112, 1134, 1184, 1186, 1200, 1221, 1241, 1262, 1301, 1313, 1336, 1361, 1389, 1402, 1420, 1478, 1487, 1497, 1499, 1509, 1512, 1812, 2548, 2961, 2968, 3067, 3069, 3076, 3110, 3131, 3138, 3150, 3182
Zero-point energy: 466 kJ/mol
Entropy at 298.15 K (vibrations below 60 cm^-1 counted as 60): 434.8 J/(mol K)
Rotational constants (GHz): 1.384, 0.716, 0.550

22
COC(=O)[C@H]1CN(S)CCO1 C6H11NO3S
H -1.335 -2.602 -0.455
O 1.290 1.860 -0.160
H 2.764 3.075 0.482
C 0.558 -0.788 -0.905
H -1.336 -2.399 1.311
C 1.726 2.891 0.734
H -3.060 -0.968 0.132
N 0.265 -1.480 0.344
O -0.746 2.011 0.777
C -1.136 -1.898 0.366
S 1.358 -2.721 0.704
C -0.358 0.425 -1.028
H 1.599 -0.480 -0.908
C -2.018 -0.674 0.231
H -0.217 0.865 -2.016
H 1.633 2.556 1.764
H 0.374 -1.447 -1.766
H 1.129 3.788 0.594
C 0.003 1.509 -0.016
H -1.906 -0.033 1.106
O -1.711 0.061 -0.950
H 1.125 -3.552 -0.341

## Clc1ccc([SiH2]OC[C@H]2CO2)cc1, C9H11ClO2Si

Frequencies (harmonic, cm-1): 21, 47, 59, 88, 117, 163, 168, 247, 260, 302, 312, 355, 368, 405, 499, 538, 595, 633, 656, 722, 746, 762, 786, 805, 831, 852, 863, 924, 947, 963, 973, 993, 995, 1038, 1064, 1110, 1120, 1125, 1145, 1162, 1175, 1196, 1208, 1277, 1288, 1312, 1333, 1411, 1415, 1444, 1508, 1521, 1532, 1599, 1627, 2245, 2252, 3017, 3081, 3125, 3135, 3168, 3193, 3209, 3210, 3225
Zero-point energy: 475 kJ/mol
Entropy at 298.15 K (vibrations below 60 cm^-1 counted as 60): 478.6 J/(mol K)
Rotational constants (GHz): 1.405, 0.306, 0.274

24
Clc1ccc([SiH2]OC[C@H]2CO2)cc1 C9H11ClO2Si
H -1.163 2.241 -2.069
H -1.666 0.041 1.132
C -2.145 -1.833 0.228
H 2.411 3.043 -0.633
H 1.739 3.059 1.001
C -0.407 1.897 -1.376
C 0.600 -2.224 0.041
C -1.266 -0.866 0.700
H 0.111 -4.108 -0.892
O -0.752 2.066 0.012
H 0.044 3.918 -0.643
Si 1.336 0.210 1.263
H 2.496 -0.560 1.754
H 0.076 0.956 -1.603
C 0.292 2.866 -0.541
Cl -2.720 -4.198 -0.939
C 1.661 2.590 0.016
C -1.632 -2.989 -0.346
H 1.667 -2.399 -0.025
H -3.214 -1.698 0.302
C 0.122 -1.039 0.614
O 1.932 1.213 0.101
C -0.264 -3.198 -0.447
H 0.745 1.015 2.349

## Nc1ccc(CF)[nH]1, C5H7FN2

Frequencies (harmonic, cm-1): 66, 98, 125, 248, 276, 418, 423, 494, 624, 642, 686, 752, 771, 824, 849, 985, 997, 1018, 1025, 1063, 1177, 1224, 1252, 1298, 1318, 1402, 1464, 1480, 1509, 1564, 1637, 1668, 3061, 3126, 3245, 3260, 3521, 3615, 3673
Zero-point energy: 316 kJ/mol
Entropy at 298.15 K (vibrations below 60 cm^-1 counted as 60): 366.5 J/(mol K)
Rotational constants (GHz): 4.789, 1.286, 1.079

15
Nc1ccc(CF)[nH]1 C5H7FN2
H 2.439 1.062 1.109
H -1.318 1.713 1.176
C -0.551 -0.619 -1.018
H 1.194 1.763 2.165
F 1.732 -0.146 2.536
N 0.603 -0.450 -0.309
H 1.452 -0.950 -0.499
H -1.253 -1.284 -2.771
H -2.503 0.347 -0.861
C -1.490 0.249 -0.513
H -0.779 -2.479 -1.762
C -0.870 0.959 0.552
C 1.489 0.876 1.610
C 0.421 0.503 0.666
N -0.566 -1.544 -2.081

## Fc1ccc(/C=C\C=C/[C@H]2CO2)cc1, C12H11FO

Frequencies (harmonic, cm-1): 27, 40, 59, 92, 120, 166, 209, 277, 308, 338, 402, 423, 430, 443, 506, 563, 582, 642, 699, 722, 767, 779, 813, 833, 844, 847, 854, 871, 954, 964, 979, 985, 1014, 1025, 1034, 1094, 1113, 1152, 1159, 1175, 1178, 1215, 1249, 1267, 1278, 1286, 1318, 1332, 1360, 1420, 1437, 1485, 1526, 1550, 1627, 1646, 1658, 1695, 3107, 3151, 3159, 3166, 3178, 3184, 3185, 3198, 3204, 3217, 3217
Zero-point energy: 519 kJ/mol
Entropy at 298.15 K (vibrations below 60 cm^-1 counted as 60): 467.4 J/(mol K)
Rotational constants (GHz): 2.235, 0.230, 0.215

25
Fc1ccc(/C=C\C=C/[C@H]2CO2)cc1 C12H11FO
C 0.197 -1.454 1.298
C -1.051 0.709 1.021
H -2.907 -3.098 2.908
F -0.843 -4.625 2.667
H -2.985 -0.719 2.183
H 0.703 3.217 -1.622
H 1.084 -0.994 0.886
H 3.119 2.204 -3.285
C 0.888 1.090 -2.138
C 0.248 -2.781 1.709
C -0.970 -0.696 1.442
C -2.051 -2.623 2.454
C 2.414 2.957 -2.954
H -1.628 1.358 1.671
C 1.170 2.523 -2.308
C -0.883 -3.343 2.271
H 1.146 -3.371 1.609
H 1.311 0.451 -2.903
C -0.506 1.259 -0.081
H 2.828 3.926 -2.710
C 0.177 0.536 -1.141
H -0.638 2.325 -0.213
H 0.074 -0.541 -1.139
O 1.184 2.985 -3.670
C -2.080 -1.297 2.045